## Deprotonation enthalpies, computed (gas phase, 298.15 K, machine-learned potential, ±0.5 kcal/mol)

### NC(=O)c1ccncc1

ion formed: atom | deprotonation enthalpy (kcal/mol)
[NH-]C(=O)c1ccncc1: N | 347.6

### COCC(=O)N(C)CN

CO[CH-]C(=O)N(C)CN: C | 371.1
COCC(=O)N(C)C[NH-]: N | 378.3

### O=[N+]([O-])c1nc(S)cs1

O=[N+]([O-])c1nc([S-])cs1: S | 325.7

### OB(O)OCC1CC1

[O-]B(O)OCC1CC1: O | 357.1

### CCOC1CCNCN1

CCOC1CCNC[N-]1: N | 379.4
CCOC1CC[N-]CN1: N | 383.3

### BCC=O

B[CH-]C=O: C | 332.1